## Reaction energies, calculated (gas phase, 298.15 K, machine-learned potential, ±0.5 kcal/mol)

reaction: type; ΔH (kcal/mol); Gibbs energy of reaction (kcal/mol)
N#CCN + C (methane) → CC#N (acetonitrile) + CN (methylamine): exchange of groups with methane; 1.9; 0.9
N#CCN + O (water) → NCC(N)=O: addition of water to the C≡N bond; -20.2; -9.0
N#CCN + C (methane) → C#N (hydrogen cyanide) + CCN (ethylamine): exchange of groups with methane; 8.2; 7.9
N#CCN + ClCl (chlorine) → N#CC(N)Cl + Cl (hydrogen chloride): chlorination of a saturated carbon; -27.5; -27.0
N#Cc1ccc(CN)cc1 + O (water) → NCc1ccc(C(N)=O)cc1: addition of water to the C≡N bond; -17.2; -5.8
N#Cc1ccc(CN)cc1 + C (methane) → C#N (hydrogen cyanide) + Cc1ccc(CN)cc1: exchange of groups with methane; 9.6; 8.4
N#Cc1ccc(CN)cc1 + ClCl (chlorine) → N#Cc1ccc(CN)c(Cl)c1 + Cl (hydrogen chloride): chlorination of the aromatic ring; -28.6; -27.7
N#Cc1ccc(CN)cc1 + O[N+](=O)[O-] (nitric acid) → N#Cc1ccc(CN)cc1[N+](=O)[O-] + O (water): nitration of the aromatic ring with nitric acid; -24.0; -22.5